Conformers, computed (isolated molecules, atoms numbered as in the SMILES, hydrogens last, ±0.004 eV):

C[S@@](=O)CO/C=C\Br:

| conformer | shape | ΔE (eV) |
| --- | --- | --- |
| 1 | C1-S2-C4-O5 -47°; S2-C4-O5-C6 -72°; C4-O5-C6-C7 168° | 0.000 |
| 2 | C1-S2-C4-O5 61°; S2-C4-O5-C6 76°; C4-O5-C6-C7 -155° | 0.039 |
| 3 | C1-S2-C4-O5 174°; S2-C4-O5-C6 75°; C4-O5-C6-C7 175° | 0.061 |
| 4 | C1-S2-C4-O5 60°; S2-C4-O5-C6 165°; C4-O5-C6-C7 166° | 0.106 |

C[S@@](=O)CO/C=C/C1CC1:

| conformer | shape | ΔE (eV) |
| --- | --- | --- |
| 1 | C1-S2-C4-O5 -46°; S2-C4-O5-C6 -72°; C4-O5-C6-C7 170°; C6-C7-C8-C9 29° | 0.000 |
| 2 | C1-S2-C4-O5 60°; S2-C4-O5-C6 79°; C4-O5-C6-C7 -5°; C6-C7-C8-C9 -100° | 0.007 |
| 3 | C1-S2-C4-O5 64°; S2-C4-O5-C6 81°; C4-O5-C6-C7 -6°; C6-C7-C8-C9 30° | 0.010 |
| 4 | C1-S2-C4-O5 64°; S2-C4-O5-C6 175°; C4-O5-C6-C7 3°; C6-C7-C8-C9 -30° | 0.025 |
| 5 | C1-S2-C4-O5 -49°; S2-C4-O5-C6 -175°; C4-O5-C6-C7 -2°; C6-C7-C8-C9 147° | 0.059 |

C[S@@](=O)CO/C=C\C1CC1:

| conformer | shape | ΔE (eV) |
| --- | --- | --- |
| 1 | C1-S2-C4-O5 -43°; S2-C4-O5-C6 -72°; C4-O5-C6-C7 171°; C6-C7-C8-C9 -141° | 0.000 |
| 2 | C1-S2-C4-O5 60°; S2-C4-O5-C6 75°; C4-O5-C6-C7 -160°; C6-C7-C8-C9 -146° | 0.006 |
| 3 | C1-S2-C4-O5 172°; S2-C4-O5-C6 77°; C4-O5-C6-C7 174°; C6-C7-C8-C9 145° | 0.046 |
| 4 | C1-S2-C4-O5 -44°; S2-C4-O5-C6 -75°; C4-O5-C6-C7 176°; C6-C7-C8-C9 122° | 0.079 |
| 5 | C1-S2-C4-O5 63°; S2-C4-O5-C6 176°; C4-O5-C6-C7 -165°; C6-C7-C8-C9 146° | 0.081 |